Tautomeric equilibria, calculated (gas phase, 298.15 K, machine-learned potential, ±0.03 eV):

tautomer A: tautomer B | ΔH (A to B) (eV) | ΔG (A to B) (eV) | B at equilibrium (%)
COCCC(N=O)OC(C)=O: COCCC(=NO)OC(C)=O | -0.659 | -0.635 | >99
C=C(O)OC(CCOC)=NO: COCCC(=NO)OC(C)=O | -1.064 | -1.076 | >99
C=C(O)OC(CCOC)N=O: COCCC(=NO)OC(C)=O | -1.848 | -1.835 | >99
COCCC(N=O)SC: COCCC(=NO)SC | -0.737 | -0.736 | >99
COc1ccc(C(CC(=O)O)N=O)cc1: COc1ccc(C(CC(=O)O)=NO)cc1 | -0.767 | -0.718 | >99
COc1ccc(C(C=C(O)O)=NO)cc1: COc1ccc(C(CC(=O)O)=NO)cc1 | -0.640 | -0.632 | >99
COc1ccc(C(C=C(O)O)N=O)cc1: COc1ccc(C(CC(=O)O)=NO)cc1 | -1.732 | -1.713 | >99
COc1ccc(C(=CC(=O)O)NO)cc1: COc1ccc(C(CC(=O)O)=NO)cc1 | -0.286 | -0.275 | >99
COc1ccc(CC(N=O)c2ccco2)cc1: COc1ccc(CC(=NO)c2ccco2)cc1 | -0.832 | -0.795 | >99
COc1ccc(CC(N=O)c2ccncc2)cc1: COc1ccc(CC(=NO)c2ccncc2)cc1 | -0.769 | -0.739 | >99
COc1ccc(CC(N=O)=C2C=CNC=C2)cc1: COc1ccc(CC(=NO)c2ccncc2)cc1 | -0.999 | -0.994 | >99
COc1ccc(CC(CC#N)N=O)cc1: COc1ccc(CC(CC#N)=NO)cc1 | -0.765 | -0.751 | >99